Computed conformers (isolated molecules, atoms numbered as in the SMILES, hydrogens last, from a machine-learned potential, ±0.4 kJ/mol)

**CO[C@@H]1CCC=C[C@H]1c1ccc(C(F)(F)F)cc1**

conformer: shape, energy above the lowest (kJ/mol)
1: C1-O2-C3-C4 -85°; C7-C8-C9-C10 43°; C11-C12-C13-F14 -28°, 0.0
2: C1-O2-C3-C4 -127°; C7-C8-C9-C10 -139°; C11-C12-C13-F14 -87°, 2.3
3: C1-O2-C3-C4 -130°; C7-C8-C9-C10 45°; C11-C12-C13-F14 -27°, 2.4
4: C1-O2-C3-C4 -68°; C7-C8-C9-C10 32°; C11-C12-C13-F14 91°, 3.3
5: C1-O2-C3-C4 -158°; C7-C8-C9-C10 -151°; C11-C12-C13-F14 -7°, 3.5

**C=C[C@@H](CO)S/C=C\c1ccncc1**

1: C1-C2-C3-C4 -7°; C2-C3-C4-O5 -174°; C3-C4-O5-H21 -56°; C2-C3-S6-C7 -60°; C3-S6-C7-C8 -160°, 0.0
2: C1-C2-C3-C4 124°; C2-C3-C4-O5 -172°; C3-C4-O5-H21 -55°; C2-C3-S6-C7 72°; C3-S6-C7-C8 165°, 2.6
3: C1-C2-C3-C4 108°; C2-C3-C4-O5 -67°; C3-C4-O5-H21 58°; C2-C3-S6-C7 170°; C3-S6-C7-C8 162°, 4.7
4: C1-C2-C3-C4 -8°; C2-C3-C4-O5 65°; C3-C4-O5-H21 53°; C2-C3-S6-C7 160°; C3-S6-C7-C8 162°, 5.8
5: C1-C2-C3-C4 -8°; C2-C3-C4-O5 65°; C3-C4-O5-H21 52°; C2-C3-S6-C7 160°; C3-S6-C7-C8 157°, 5.9

**O=C(Nc1ccccn1)c1cnc2[nH]ccc2c1**

1: O1-C2-N3-C4 1°; C2-N3-C4-C5 5°; O1-C2-C10-C11 -158°, 0.0
2: O1-C2-N3-C4 1°; C2-N3-C4-C5 5°; O1-C2-C10-C11 25°, 1.4
3: O1-C2-N3-C4 155°; C2-N3-C4-C5 -15°; O1-C2-C10-C11 140°, 22.4
4: O1-C2-N3-C4 156°; C2-N3-C4-C5 -18°; O1-C2-C10-C11 -36°, 23.0
5: O1-C2-N3-C4 149°; C2-N3-C4-C5 167°; O1-C2-C10-C11 -30°, 30.0

**CN(C)[C@@H]1CCCC[C@@H]1Br**

1: C1-N2-C4-C5 -61°; N2 on C4 equatorial; Br10 on C9 axial, 0.0
2: C1-N2-C4-C5 -178°; N2 on C4 equatorial; Br10 on C9 axial, 3.8
3: C1-N2-C4-C5 177°; N2 on C4 axial; Br10 on C9 equatorial, 14.8
4: C1-N2-C4-C5 -81°; N2 on C4 axial; Br10 on C9 equatorial, 23.0
5: C1-N2-C4-C5 -59°, 24.2